# Bond strengths of NCc1cc[nH]c1 (calculated, isolated molecules, 298.15 K, ±0.4 kcal/mol)

| bond | radicals formed | bond dissociation enthalpy (kcal/mol) |
| --- | --- | --- |
| C-H | NCc1[c][nH]cc1 + hydrogen atom ([H]) | 119.8 |
| C-H | NCc1c[c][nH]c1 + hydrogen atom ([H]) | 119.4 |
| C-H | NCc1[c]c[nH]c1 + hydrogen atom ([H]) | 119.0 |
| C-C | [CH2]N + [c]1cc[nH]c1 | 101.3 |
| N-H | [NH]Cc1cc[nH]c1 + hydrogen atom ([H]) | 100.1 |
| N-H | NCC1=C[N]C=C1 + hydrogen atom ([H]) | 93.9 |
| C-H | N[CH]c1cc[nH]c1 + hydrogen atom ([H]) | 83.7 |
| C-N | amino radical ([NH2]) + [CH2]c1cc[nH]c1 | 73.8 |